Bonds broken and formed, computed (isolated molecules, 298.15 K, bond dissociation enthalpies in kJ/mol, machine-learned potential, ±2 kJ/mol):

CSCSCS(C)(=O)=O + Cl -> CS(=O)(=O)CCl + CSCS
Broken: C-S in CSCSCS(C)(=O)=O 326.7, Cl-H in Cl 431.1
Formed: C-Cl in CS(=O)(=O)CCl 344.8, S-H in CSCS 362.1
ΔH = 757.8 - 706.9 = 50.9 kJ/mol

O=CCCC(=O)F + Br -> O=CBr + CCC(=O)F
Broken: C-C in O=CCCC(=O)F 352.2, Br-H in Br 364.7
Formed: C-Br in O=CBr 283.1, C-H in CCC(=O)F 427.8
ΔH = 716.9 - 710.9 = 6.0 kJ/mol

COC(=O)c1cnc(O)cn1 + OO -> COO + O=C(O)c1cnc(O)cn1
Broken: O-C in COC(=O)c1cnc(O)cn1 420.8, O-O in OO 209.5
Formed: O-O in COO 184.3, C-O in O=C(O)c1cnc(O)cn1 466.4
ΔH = 630.3 - 650.7 = -20.4 kJ/mol